Distorted molecules: calculated positions (Å) and forces (eV/Å, ±0.009); atoms in the order of the SMILES, hydrogens last

OB(O)/C=C/CCl:

Energy above the relaxed shape: 3.951 eV

O1: at (1.757, 1.312, -0.705); force (1.899, 1.349, 1.588)
B2: at (0.640, 0.778, -1.180); force (0.169, -0.908, -5.792)
O3: at (0.515, 0.725, -2.675); force (-0.106, 0.360, 2.740)
C4: at (-0.404, -0.101, -0.454); force (0.442, 0.697, -3.176)
C5: at (-0.228, -0.127, 0.828); force (-7.635, -6.453, 0.304)
C6: at (-1.295, -1.107, 1.649); force (12.923, 8.885, 11.534)
Cl7: at (-0.281, -2.396, 2.706); force (-1.521, 1.291, -1.668)
H8: at (2.511, 1.803, -1.121); force (-1.904, -1.062, 0.229)
H9: at (1.233, 1.216, -3.087); force (-0.160, -0.114, 0.056)
H10: at (-1.103, -0.730, -1.113); force (0.792, 1.184, 1.554)
H11: at (0.481, 0.168, 1.396); force (4.723, 2.737, 3.337)
H12: at (-1.950, -1.362, 1.132); force (-10.301, -5.080, -7.855)
H13: at (-1.673, -0.269, 2.598); force (0.680, -2.884, -2.850)

N#Cc1ccc(BCOC(F)(F)F)cc1:

Energy above the relaxed shape: 0.800 eV

N1: at (-3.613, 1.187, 4.112); force (-1.419, 0.390, 1.233)
C2: at (-2.767, 0.911, 3.397); force (0.693, -0.041, -0.959)
C3: at (-1.706, 0.609, 2.509); force (0.446, -0.244, 0.722)
C4: at (-0.517, 0.190, 3.038); force (2.587, -0.690, -0.165)
C5: at (0.564, -0.159, 2.120); force (-3.618, 0.977, 0.440)
C6: at (0.378, -0.082, 0.714); force (0.401, -0.170, 1.710)
B7: at (1.599, -0.528, -0.097); force (0.941, 0.032, 0.796)
C8: at (1.753, -0.556, -1.614); force (-2.253, -1.972, -1.802)
O9: at (0.549, -0.169, -2.391); force (0.224, 0.265, 1.140)
C10: at (0.601, -0.297, -3.713); force (-1.311, 1.811, 0.596)
F11: at (-0.661, 0.092, -4.133); force (2.077, -0.299, -0.151)
F12: at (1.572, 0.493, -4.267); force (-1.197, -0.736, 0.140)
F13: at (0.801, -1.521, -4.095); force (0.328, -0.939, -0.761)
C14: at (-0.874, 0.386, 0.256); force (1.966, -0.864, -0.090)
C15: at (-1.838, 0.694, 1.151); force (-3.495, 1.373, -2.203)
H16: at (-0.398, 0.145, 4.142); force (0.078, -0.113, -1.035)
H17: at (1.416, -0.557, 2.553); force (1.725, -0.526, 0.491)
H18: at (2.647, -0.876, 0.497); force (-1.105, 0.291, -0.491)
H19: at (1.935, -1.605, -1.951); force (0.292, 0.486, 0.506)
H20: at (2.513, 0.026, -2.000); force (1.960, 1.187, -0.464)
H21: at (-0.990, 0.413, -0.801); force (-0.526, 0.290, -0.499)
H22: at (-2.819, 1.055, 0.707); force (1.208, -0.509, 0.845)